## Computed tautomeric equilibria (isolated molecules, 298.15 K, machine-learned potential, ±2 kJ/mol)

| tautomer A | tautomer B | ΔH (A to B) (kJ/mol) | ΔG (A to B) (kJ/mol) | B at equilibrium (%) |
| --- | --- | --- | --- | --- |
| CC(=O)ON1CCC(F)CC1=O | C=C(O)ON1CCC(F)CC1=O | 92.7 | 95.8 | <1 |
| CC(=O)ON1CCC(F)CC1=O | CC(=O)ON1CCC(F)C=C1O | 65.1 | 66.0 | <1 |
| CC(=O)ON1CCC(F)CC1=O | C=C(O)ON1CCC(F)C=C1O | 173.2 | 175.6 | <1 |
| CC(=O)ON1CCC(O)CC1=O | C=C(O)ON1CCC(O)C=C1O | 176.9 | 175.3 | <1 |
| CC(=O)ON1CCC(O)CC1=O | CC(=O)ON1CCC(O)C=C1O | 76.2 | 75.2 | <1 |
| CC(=O)ON1CCC(O)CC1=O | C=C(O)ON1CCC(O)CC1=O | 93.2 | 96.1 | <1 |
| CC(=O)ON1CCC(S(C)(=O)=O)CC1=O | C=C(O)ON1CCC(S(C)(=O)=O)C=C1O | 175.4 | 178.3 | <1 |
| CC(=O)ON1CCC(S(C)(=O)=O)CC1=O | CC(=O)ON1CCC(S(C)(=O)=O)C=C1O | 66.5 | 67.5 | <1 |
| CC(=O)ON1CCC(S(C)(=O)=O)CC1=O | C=C(O)ON1CCC(S(C)(=O)=O)CC1=O | 101.3 | 105.7 | <1 |
| CC(=O)ON1CCC(S)CC1=O | CC(=O)ON1CCC(S)C=C1O | 70.2 | 70.9 | <1 |
| CC(=O)ON1CCC(S)CC1=O | C=C(O)ON1CCC(S)C=C1O | 178.1 | 179.8 | <1 |
| CC(=O)ON1CCC(S)CC1=O | C=C(O)ON1CCC(S)CC1=O | 96.6 | 98.7 | <1 |
| CC(C)(C)C1CCN(C(=O)O)C(=O)C1 | CC(C)(C)C1C=C(O)N(C(=O)O)CC1 | 78.8 | 78.4 | <1 |
| CC(C)(C)C1CCN(CN)C(=O)C1 | CC(C)(C)C1C=C(O)N(CN)CC1 | 93.4 | 96.3 | <1 |